# Computed conformers (gas phase, atoms numbered as in the SMILES, hydrogens last, from a machine-learned potential, ±0.1 kcal/mol)

## C#CCc1ccc(-c2ccc(Cl)cc2)s1

conformer  shape                                ΔE (kcal/mol)
1          C2-C3-C4-C5 1°; C6-C7-C8-C9 -154°    0.00
2          C2-C3-C4-C5 -121°; C6-C7-C8-C9 -26°  0.47
3          C2-C3-C4-C5 134°; C6-C7-C8-C9 -26°   0.47

## C=CO[C@@H](/C=C/N(C)C)NC(C)=O

conformer  shape                                                                                        ΔE (kcal/mol)
1          C1-C2-O3-C4 0°; C2-O3-C4-C5 163°; O3-C4-C5-C6 3°; C5-C6-N7-C8 148°; O3-C4-N10-C11 123°       0.00
2          C1-C2-O3-C4 167°; C2-O3-C4-C5 168°; O3-C4-C5-C6 148°; C5-C6-N7-C8 148°; O3-C4-N10-C11 99°    0.64
3          C1-C2-O3-C4 167°; C2-O3-C4-C5 168°; O3-C4-C5-C6 142°; C5-C6-N7-C8 -147°; O3-C4-N10-C11 100°  0.68
4          C1-C2-O3-C4 168°; C2-O3-C4-C5 172°; O3-C4-C5-C6 -120°; C5-C6-N7-C8 8°; O3-C4-N10-C11 101°    0.79
5          C1-C2-O3-C4 -4°; C2-O3-C4-C5 81°; O3-C4-C5-C6 -128°; C5-C6-N7-C8 9°; O3-C4-N10-C11 70°       2.27

## C#CC[C@@H](F)CB(O)O

conformer  shape                                                                                        ΔE (kcal/mol)
1          C2-C3-C4-F5 173°; C3-C4-C6-B7 -175°; C4-C6-B7-O8 -151°; C6-B7-O8-H16 -178°; C6-B7-O9-H17 2°  0.00
2          C2-C3-C4-F5 -178°; C3-C4-C6-B7 81°; C4-C6-B7-O8 -139°; C6-B7-O8-H16 7°; C6-B7-O9-H17 178°    1.80
3          C2-C3-C4-F5 62°; C3-C4-C6-B7 70°; C4-C6-B7-O8 11°; C6-B7-O8-H16 178°; C6-B7-O9-H17 2°        2.47
4          C2-C3-C4-F5 178°; C3-C4-C6-B7 80°; C4-C6-B7-O8 -141°; C6-B7-O8-H16 -176°; C6-B7-O9-H17 180°  4.52
5          C2-C3-C4-F5 -68°; C3-C4-C6-B7 180°; C4-C6-B7-O8 140°; C6-B7-O8-H16 178°; C6-B7-O9-H17 179°   5.25

## C[C@@H](COC(F)(F)F)c1cnco1

conformer  shape                                                                       ΔE (kcal/mol)
1          C1-C2-C3-O4 -63°; C2-C3-O4-C5 175°; C3-O4-C5-F6 -61°; C1-C2-C9-C10 117°     0.00
2          C1-C2-C3-O4 -174°; C2-C3-O4-C5 -172°; C3-O4-C5-F6 -178°; C1-C2-C9-C10 119°  0.14
3          C1-C2-C3-O4 -171°; C2-C3-O4-C5 -172°; C3-O4-C5-F6 -57°; C1-C2-C9-C10 -119°  0.49
4          C1-C2-C3-O4 -59°; C2-C3-O4-C5 -103°; C3-O4-C5-F6 56°; C1-C2-C9-C10 120°     0.57
5          C1-C2-C3-O4 60°; C2-C3-O4-C5 177°; C3-O4-C5-F6 59°; C1-C2-C9-C10 -58°       1.30

## C/C=C/C=N\c1ccncc1

conformer  shape                               ΔE (kcal/mol)
1          C2-C3-C4-N5 180°; C4-N5-C6-C7 92°   0.00
2          C2-C3-C4-N5 179°; C4-N5-C6-C7 107°  0.01
3          C2-C3-C4-N5 -25°; C4-N5-C6-C7 110°  3.88

## C=CO[C@@H](/C=C/OC(C)=O)[C@H]1CO1

conformer  shape                                                                                      ΔE (kcal/mol)
1          C1-C2-O3-C4 1°; C2-O3-C4-C5 79°; O3-C4-C5-C6 -127°; C5-C6-O7-C8 179°; C6-O7-C8-C9 179°     0.00
2          C1-C2-O3-C4 1°; C2-O3-C4-C5 158°; O3-C4-C5-C6 -121°; C5-C6-O7-C8 175°; C6-O7-C8-C9 179°    0.62
3          C1-C2-O3-C4 0°; C2-O3-C4-C5 78°; O3-C4-C5-C6 131°; C5-C6-O7-C8 169°; C6-O7-C8-C9 178°      0.89
4          C1-C2-O3-C4 -168°; C2-O3-C4-C5 78°; O3-C4-C5-C6 5°; C5-C6-O7-C8 -178°; C6-O7-C8-C9 -179°   1.15
5          C1-C2-O3-C4 160°; C2-O3-C4-C5 162°; O3-C4-C5-C6 -2°; C5-C6-O7-C8 -179°; C6-O7-C8-C9 -179°  1.25